## Computed vibrations (isolated molecules, harmonic)

### N#CN1CCCCCC[C@@H]1[C@@H](O)[C@H]1CCCSc2snnc21, C15H22N4OS2

Vibrational wavenumbers, cm⁻¹: 26, 32, 48, 50, 77, 96, 115, 132, 149, 168, 198, 217, 237, 240, 252, 259, 282, 284, 313, 326, 345, 363, 379, 429, 432, 451, 466, 488, 494, 523, 537, 550, 605, 610, 636, 662, 676, 699, 725, 742, 761, 767, 813, 831, 857, 870, 878, 898, 929, 962, 966, 976, 996, 1007, 1026, 1054, 1059, 1089, 1093, 1110, 1116, 1122, 1139, 1150, 1169, 1180, 1196, 1208, 1222, 1248, 1258, 1274, 1284, 1286, 1290, 1301, 1310, 1325, 1332, 1344, 1353, 1375, 1381, 1385, 1393, 1395, 1399, 1400, 1403, 1410, 1414, 1428, 1460, 1468, 1482, 1485, 1491, 1494, 1499, 1500, 1505, 1506, 1519, 2255, 2985, 3018, 3020, 3024, 3036, 3040, 3043, 3048, 3055, 3060, 3063, 3066, 3069, 3072, 3076, 3080, 3089, 3090, 3114, 3123, 3136, 3697
Zero-point energy: 965 kJ/mol
Entropy at 298.15 K (vibrations below 60 cm^-1 counted as 60): 617.9 J/(mol K)
Rotational constants (GHz): 0.490, 0.141, 0.129

### N#CN1CCCCCC[C@@H]1[C@H](O)[C@@H]1CCCSc2snnc21, C15H22N4OS2

Vibrational wavenumbers, cm⁻¹: 31, 40, 52, 71, 80, 98, 116, 134, 140, 153, 162, 179, 190, 207, 258, 274, 282, 302, 322, 334, 344, 351, 376, 418, 444, 445, 483, 500, 513, 525, 534, 546, 573, 611, 637, 655, 668, 710, 720, 743, 759, 773, 805, 846, 855, 884, 895, 917, 930, 950, 962, 979, 1013, 1025, 1044, 1051, 1070, 1082, 1097, 1110, 1112, 1122, 1132, 1140, 1172, 1183, 1206, 1213, 1231, 1238, 1253, 1263, 1268, 1278, 1293, 1305, 1322, 1323, 1332, 1336, 1354, 1358, 1378, 1386, 1387, 1389, 1392, 1397, 1400, 1405, 1414, 1431, 1439, 1484, 1486, 1488, 1493, 1495, 1497, 1501, 1503, 1510, 1525, 2254, 3002, 3014, 3018, 3028, 3032, 3038, 3040, 3043, 3048, 3060, 3062, 3063, 3066, 3068, 3075, 3084, 3084, 3098, 3102, 3121, 3161, 3769
Zero-point energy: 966 kJ/mol
Entropy at 298.15 K (vibrations below 60 cm^-1 counted as 60): 621.4 J/(mol K)
Rotational constants (GHz): 0.485, 0.149, 0.132

### N#CN1CCCCCC[C@@H]1[C@H](O)[C@H]1CCCSc2snnc21, C15H22N4OS2

Vibrational wavenumbers, cm⁻¹: 28, 41, 54, 60, 81, 101, 126, 132, 145, 154, 190, 202, 218, 226, 234, 264, 283, 307, 320, 324, 339, 348, 375, 391, 437, 466, 471, 489, 515, 524, 529, 554, 605, 618, 654, 657, 690, 721, 744, 758, 774, 799, 813, 850, 858, 862, 880, 901, 909, 935, 959, 971, 1008, 1019, 1034, 1052, 1060, 1077, 1090, 1092, 1113, 1123, 1131, 1143, 1169, 1182, 1201, 1214, 1227, 1239, 1250, 1266, 1271, 1286, 1297, 1304, 1306, 1330, 1332, 1337, 1344, 1356, 1371, 1371, 1391, 1399, 1399, 1403, 1408, 1408, 1415, 1439, 1449, 1459, 1483, 1484, 1487, 1492, 1493, 1499, 1512, 1516, 1519, 2259, 3003, 3010, 3020, 3021, 3023, 3031, 3041, 3042, 3043, 3046, 3050, 3053, 3059, 3069, 3076, 3084, 3086, 3105, 3108, 3136, 3143, 3762
Zero-point energy: 965 kJ/mol
Entropy at 298.15 K (vibrations below 60 cm^-1 counted as 60): 618.9 J/(mol K)
Rotational constants (GHz): 0.500, 0.143, 0.124

### CCc1cccc2ccc(Cl)cc12, C12H11Cl

Vibrational wavenumbers, cm⁻¹: 79, 87, 124, 175, 195, 221, 254, 327, 356, 362, 435, 465, 507, 518, 527, 581, 649, 667, 714, 764, 789, 797, 845, 862, 870, 895, 921, 975, 975, 989, 1034, 1087, 1095, 1109, 1119, 1160, 1187, 1225, 1256, 1283, 1284, 1356, 1366, 1400, 1410, 1414, 1474, 1481, 1504, 1504, 1518, 1540, 1627, 1635, 1666, 3040, 3046, 3085, 3119, 3122, 3171, 3180, 3182, 3202, 3214, 3217
Zero-point energy: 510 kJ/mol
Entropy at 298.15 K (vibrations below 60 cm^-1 counted as 60): 431.7 J/(mol K)
Rotational constants (GHz): 1.080, 0.534, 0.369

### N#C[C@@H](C=O)CB(O)O, C4H6BNO3

Vibrational wavenumbers, cm⁻¹: 60, 73, 106, 115, 169, 257, 275, 355, 431, 492, 507, 523, 538, 604, 627, 807, 824, 873, 995, 1005, 1013, 1038, 1117, 1186, 1223, 1299, 1326, 1399, 1412, 1442, 1464, 1785, 2291, 2979, 3039, 3051, 3100, 3857, 3899
Zero-point energy: 284 kJ/mol
Entropy at 298.15 K (vibrations below 60 cm^-1 counted as 60): 405.5 J/(mol K)
Rotational constants (GHz): 2.909, 0.995, 0.890

### C[Si](C)(C)[C@@H](N[C@@H]1CCOC1)c1ncc(Cl)nc1C(N)=O, C13H21ClN4O2Si

Vibrational wavenumbers, cm⁻¹: 27, 33, 35, 47, 70, 81, 86, 101, 123, 150, 156, 159, 163, 167, 169, 178, 181, 204, 214, 221, 243, 287, 314, 330, 351, 388, 394, 408, 439, 464, 479, 551, 591, 627, 634, 646, 666, 682, 685, 694, 702, 711, 748, 753, 760, 780, 793, 822, 838, 849, 858, 869, 875, 893, 923, 929, 937, 945, 996, 1029, 1070, 1094, 1103, 1118, 1126, 1159, 1175, 1192, 1208, 1232, 1249, 1263, 1270, 1281, 1282, 1289, 1290, 1302, 1313, 1354, 1357, 1393, 1402, 1431, 1446, 1456, 1463, 1465, 1468, 1470, 1482, 1500, 1506, 1513, 1532, 1569, 1585, 1604, 1749, 2978, 3018, 3023, 3026, 3027, 3070, 3081, 3102, 3108, 3109, 3110, 3115, 3116, 3117, 3118, 3131, 3141, 3195, 3519, 3601, 3746
Zero-point energy: 889 kJ/mol
Entropy at 298.15 K (vibrations below 60 cm^-1 counted as 60): 670.2 J/(mol K)
Rotational constants (GHz): 0.334, 0.217, 0.190